Calculated bond lengths and angles (isolated molecules, atoms numbered as in the SMILES, hydrogens last)

CC(=O)O[C@@H]1CC(=O)N(C(C)=O)C1

| bond | length (Å) |
| --- | --- |
| C1-C2 | 1.497 |
| C2=O3 | 1.203 |
| C2-O4 | 1.353 |
| O4-C5 | 1.438 |
| C5-C6 | 1.515 |
| C6-C7 | 1.516 |
| C7=O8 | 1.206 |
| C7-N9 | 1.393 |
| N9-C10 | 1.398 |
| C10-C11 | 1.498 |
| C10=O12 | 1.211 |
| N9-C13 | 1.462 |
| C13-C5 | 1.525 |
| C1-H14 | 1.088 |
| C1-H15 | 1.084 |
| C1-H16 | 1.088 |
| C5-H17 | 1.085 |
| C6-H18 | 1.091 |
| C6-H19 | 1.085 |
| C11-H20 | 1.087 |
| C11-H21 | 1.087 |
| C11-H22 | 1.085 |
| C13-H23 | 1.085 |
| C13-H24 | 1.091 |

| angle | value (degrees) |
| --- | --- |
| C1-C2-O3 | 126.0 |
| C1-C2-O4 | 110.9 |
| O3-C2-O4 | 123.0 |
| C2-O4-C5 | 115.0 |
| O4-C5-C6 | 106.2 |
| O4-C5-C13 | 110.3 |
| C6-C5-C13 | 104.0 |
| C5-C6-C7 | 104.6 |
| C6-C7-O8 | 126.5 |
| C6-C7-N9 | 106.7 |
| O8-C7-N9 | 126.7 |
| C7-N9-C10 | 128.1 |
| C7-N9-C13 | 112.7 |
| C10-N9-C13 | 119.2 |

O=S(=O)(N[C@@H]1C[C@@]23CCO[C@@H]2NC[C@H]3O1)c1cnc[nH]1

| bond | length (Å) |
| --- | --- |
| O1=S2 | 1.427 |
| S2=O3 | 1.421 |
| S2-N4 | 1.640 |
| N4-C5 | 1.434 |
| C5-C6 | 1.517 |
| C6-C7 | 1.521 |
| C7-C8 | 1.522 |
| C8-C9 | 1.519 |
| C9-O10 | 1.426 |
| O10-C11 | 1.434 |
| C11-N12 | 1.437 |
| N12-C13 | 1.462 |
| C13-C14 | 1.522 |
| C14-O15 | 1.426 |
| S2-C16 | 1.732 |
| C16:C17 | 1.371 |
| C17:N18 | 1.368 |
| N18:C19 | 1.317 |
| C19:N20 | 1.351 |
| O15-C5 | 1.429 |
| N20:C16 | 1.371 |
| C11-C7 | 1.543 |
| C14-C7 | 1.555 |
| N4-H21 | 1.012 |
| C5-H22 | 1.091 |
| C6-H23 | 1.088 |
| C6-H24 | 1.092 |
| C8-H25 | 1.091 |
| C8-H26 | 1.089 |
| C9-H27 | 1.095 |
| C9-H28 | 1.087 |
| C11-H29 | 1.089 |
| N12-H30 | 1.011 |
| C13-H31 | 1.088 |
| C13-H32 | 1.096 |
| C14-H33 | 1.090 |
| C17-H34 | 1.075 |
| C19-H35 | 1.076 |
| N20-H36 | 1.006 |

| angle | value (degrees) |
| --- | --- |
| O1-S2-O3 | 123.4 |
| O1-S2-N4 | 106.2 |
| O1-S2-C16 | 105.5 |
| O3-S2-N4 | 105.3 |
| O3-S2-C16 | 107.9 |
| N4-S2-C16 | 107.9 |
| S2-N4-C5 | 119.5 |
| N4-C5-C6 | 113.4 |
| N4-C5-O15 | 109.9 |
| C6-C5-O15 | 104.2 |
| C5-C6-C7 | 102.8 |
| C6-C7-C8 | 116.4 |
| C6-C7-C11 | 114.9 |
| C6-C7-C14 | 103.2 |

O=[N+]([O-])[C@@H]1N[C@@H](Br)[C@H]2NC[C@@]2(O)[C@H]1S

| bond | length (Å) |
| --- | --- |
| O1=N2 | 1.218 |
| N2-O3 | 1.219 |
| N2-C4 | 1.528 |
| C4-N5 | 1.442 |
| N5-C6 | 1.448 |
| C6-Br7 | 1.939 |
| C6-C8 | 1.515 |
| C8-N9 | 1.477 |
| N9-C10 | 1.483 |
| C10-C11 | 1.546 |
| C11-O12 | 1.399 |
| C11-C13 | 1.524 |
| C13-S14 | 1.812 |
| C13-C4 | 1.526 |
| C11-C8 | 1.546 |
| C4-H15 | 1.087 |
| N5-H16 | 1.011 |
| C6-H17 | 1.088 |
| C8-H18 | 1.089 |
| N9-H19 | 1.009 |
| C10-H20 | 1.089 |
| C10-H21 | 1.092 |
| O12-H22 | 0.965 |
| C13-H23 | 1.092 |
| S14-H24 | 1.340 |

| angle | value (degrees) |
| --- | --- |
| O1-N2-O3 | 126.0 |
| O1-N2-C4 | 116.9 |
| O3-N2-C4 | 117.0 |
| N2-C4-N5 | 107.5 |
| N2-C4-C13 | 107.4 |
| N5-C4-C13 | 115.0 |
| C4-N5-C6 | 114.7 |
| N5-C6-Br7 | 107.7 |
| N5-C6-C8 | 111.7 |
| Br7-C6-C8 | 109.6 |
| C6-C8-N9 | 112.5 |
| C6-C8-C11 | 112.2 |
| N9-C8-C11 | 89.8 |
| C8-N9-C10 | 91.8 |

O=[N+]([O-])[C@@H]1N[C@H](Br)[C@@H]2NC[C@@]2(O)[C@@H]1S

| bond | length (Å) |
| --- | --- |
| O1=N2 | 1.225 |
| N2-O3 | 1.215 |
| N2-C4 | 1.549 |
| C4-N5 | 1.429 |
| N5-C6 | 1.428 |
| C6-Br7 | 1.994 |
| C6-C8 | 1.499 |
| C8-N9 | 1.481 |
| N9-C10 | 1.520 |
| C10-C11 | 1.542 |
| C11-O12 | 1.403 |
| C11-C13 | 1.517 |
| C13-S14 | 1.805 |
| C13-C4 | 1.558 |
| C11-C8 | 1.527 |
| C4-H15 | 1.086 |
| N5-H16 | 1.006 |
| C6-H17 | 1.084 |
| C8-H18 | 1.095 |
| N9-H19 | 1.018 |
| C10-H20 | 1.085 |
| C10-H21 | 1.088 |
| O12-H22 | 0.968 |
| C13-H23 | 1.091 |
| S14-H24 | 1.339 |

| angle | value (degrees) |
| --- | --- |
| O1-N2-O3 | 124.8 |
| O1-N2-C4 | 119.2 |
| O3-N2-C4 | 115.9 |
| N2-C4-N5 | 110.6 |
| N2-C4-C13 | 111.7 |
| N5-C4-C13 | 115.8 |
| C4-N5-C6 | 127.1 |
| N5-C6-Br7 | 116.3 |
| N5-C6-C8 | 104.6 |
| Br7-C6-C8 | 113.2 |
| C6-C8-N9 | 132.0 |
| C6-C8-C11 | 115.6 |
| N9-C8-C11 | 91.2 |
| C8-N9-C10 | 85.3 |

COC(=O)c1cccc(S(=O)(=O)NCCN)c1

| bond | length (Å) |
| --- | --- |
| C1-O2 | 1.432 |
| O2-C3 | 1.339 |
| C3=O4 | 1.206 |
| C3-C5 | 1.489 |
| C5:C6 | 1.396 |
| C6:C7 | 1.387 |
| C7:C8 | 1.393 |
| C8:C9 | 1.391 |
| C9-S10 | 1.769 |
| S10=O11 | 1.425 |
| S10=O12 | 1.426 |
| S10-N13 | 1.625 |
| N13-C14 | 1.458 |
| C14-C15 | 1.517 |
| C15-N16 | 1.463 |
| C9:C17 | 1.391 |
| C17:C5 | 1.391 |
| C1-H18 | 1.087 |
| C1-H19 | 1.083 |
| C1-H20 | 1.086 |
| C6-H21 | 1.080 |
| C7-H22 | 1.080 |
| C8-H23 | 1.080 |
| N13-H24 | 1.015 |
| C14-H25 | 1.087 |
| C14-H26 | 1.098 |
| C15-H27 | 1.093 |
| C15-H28 | 1.089 |
| N16-H29 | 1.010 |
| N16-H30 | 1.012 |
| C17-H31 | 1.080 |

| angle | value (degrees) |
| --- | --- |
| C1-O2-C3 | 114.4 |
| O2-C3-O4 | 123.6 |
| O2-C3-C5 | 112.3 |
| O4-C3-C5 | 124.0 |
| C3-C5-C6 | 117.9 |
| C3-C5-C17 | 121.8 |
| C6-C5-C17 | 120.2 |
| C5-C6-C7 | 120.2 |
| C6-C7-C8 | 120.1 |
| C7-C8-C9 | 119.3 |
| C8-C9-S10 | 119.9 |
| C8-C9-C17 | 121.2 |
| S10-C9-C17 | 118.9 |
| C9-S10-O11 | 107.5 |